**Proton affinities, computed (gas phase, 298.15 K, from a machine-learned potential, ±0.02 eV)**

CC(=O)C1CCNCN1:

ion formed: atom, proton affinity (eV)
CC(=O)C1CCNC[NH2+]1: N, 9.905

CC(=O)C1CCNN1:

CC(=O)C1CC[NH2+]N1: N, 9.701
CC(=O)C1CCN[NH2+]1: N, 9.641

CC(=O)C1CCSC1:

CC(=O)C1CC[SH+]C1: S, 8.984
CC(=[OH+])C1CCSC1: O, 8.974

CC(=O)C1CCSCC1:

CC(=O)C1CC[SH+]CC1: S, 8.883
CC(=[OH+])C1CCSCC1: O, 8.593

CC(=O)C1CNC(N)N1:

CC(=O)C1CNC([NH3+])N1: N, 10.049
CC(=O)C1CNC(N)[NH2+]1: N, 9.910
CC(=O)C1C[NH2+]C(N)N1: N, 9.874

CC(=O)C1CSCSC1:

CC(=[OH+])C1CSCSC1: O, 9.052
CC(=O)C1CSC[SH+]C1: S, 8.757

CC(=O)C1SCCCS1:

CC(=[OH+])C1SCCCS1: O, 8.742
CC(=O)C1SCCC[SH+]1: S, 8.730

CC(=O)Cc1nnno1:

CC(=O)Cc1[nH+]nno1: N, 8.763
CC(=[OH+])Cc1nnno1: O, 8.514
CC(=O)Cc1n[nH+]no1: N, 8.165
CC(=O)Cc1nn[nH+]o1: N, 7.723